## Acidities, calculated (gas phase, 298.15 K, ±2 kJ/mol)

### OCOCF

ion formed: atom; deprotonation enthalpy (kJ/mol)
- [O-]COCF: O; 1494

### CSCC(=O)NCS

- CSCC(=O)NC[S-]: S; 1432
- CSCC(=O)[N-]CS: N; 1464
- CS[CH-]C(=O)NCS: C; 1491

### COC(=O)C(O)C#N

- COC(=O)[C-](O)C#N: C; 1427
- COC(=O)C([O-])C#N: O; 1462

### CC(=O)NCCCCS

- CC(=O)NCCCC[S-]: S; 1412
- CC(=O)[N-]CCCCS: N; 1476
- [CH2-]C(=O)NCCCCS: C; 1541

### CS(=O)(=O)N(N)C(=O)O

- CS(=O)(=O)N(N)C(=O)[O-]: O; 1364
- [CH2-]S(=O)(=O)N(N)C(=O)O: C; 1453

### C=CCNS(=O)(=O)CO

- C=CC[N-]S(=O)(=O)CO: N; 1419
- C=CCNS(=O)(=O)C[O-]: O; 1448
- C=CCNS(=O)(=O)[CH-]O: C; 1548

### C=CC(C#N)SC=CS

- C=CC(C#N)SC=C[S-]: S; 1376
- C=C[C-](C#N)SC=CS: C; 1417

### C1CSC2CNCC2C1

- C1CSC2C[N-]CC2C1: N; 1615

### OC1CCCC2CCC12

- [O-]C1CCCC2CCC12: O; 1561